## Electron affinities of radicals (computed, isolated molecules, 298.15 K, ±1.9 kJ/mol)

radical: anion, electron affinity (kJ/mol)
[NH]Cc1ccc(F)o1: [NH-]Cc1ccc(F)o1, 103.4